## Computed reaction enthalpies from bond strengths (isolated molecules, 298.15 K, bond dissociation enthalpies in kcal/mol, ±0.5 kcal/mol)

O=[N+]([O-])COc1cccc(C2CC2)c1 + chlorine (ClCl) -> O=[N+]([O-])COc1cccc(C2CC2Cl)c1 + hydrogen chloride (Cl); broken C-H in O=[N+]([O-])COc1cccc(C2CC2)c1 109.0, Cl-Cl in chlorine (ClCl) 57.8; formed C-Cl in O=[N+]([O-])COc1cccc(C2CC2Cl)c1 90.8, H-Cl in hydrogen chloride (Cl) 103.0; ΔH 166.8 - 193.8 = -27.0 kcal/mol

COC(=O)CCCCC=[N+]=[N-] + hydrogen bromide (Br) -> COC(=O)CBr + CCCC=[N+]=[N-]; broken C-C in COC(=O)CCCCC=[N+]=[N-] 85.9, Br-H in hydrogen bromide (Br) 87.2; formed C-Br in COC(=O)CBr 62.8, C-H in CCCC=[N+]=[N-] 101.5; ΔH 173.1 - 164.3 = 8.8 kcal/mol

C=CCCC(C)C(=O)O + bromine (BrBr) -> bromomethane (CBr) + C=CCCC(Br)C(=O)O; broken C-C in C=CCCC(C)C(=O)O 83.2, Br-Br in bromine (BrBr) 46.0; formed C-Br in bromomethane (CBr) 70.2, C-Br in C=CCCC(Br)C(=O)O 61.9; ΔH 129.2 - 132.1 = -2.9 kcal/mol

O=[N+]([O-])c1cccnc1S + chloromethane (CCl) -> Cc1ccnc(S)c1[N+](=O)[O-] + hydrogen chloride (Cl); broken C-H in O=[N+]([O-])c1cccnc1S 115.1, C-Cl in chloromethane (CCl) 83.6; formed C-C in Cc1ccnc(S)c1[N+](=O)[O-] 103.6, H-Cl in hydrogen chloride (Cl) 103.0; ΔH 198.7 - 206.6 = -7.9 kcal/mol